**Conformers (calculated, gas phase, atoms numbered as in the SMILES, hydrogens last, ±0.4 kJ/mol)**

COC(=O)NC[C@]1(O)C[C@@H]2CCC[C@H](C)CC[C@@H]2C1:

| conformer | shape | energy above the lowest (kJ/mol) |
| --- | --- | --- |
| 1 | C1-O2-C3-O4 -1°; O2-C3-N5-C6 173°; C3-N5-C6-C7 99°; N5-C6-C7-O8 58°; C6-C7-O8-H26 -71° | 0.0 |
| 2 | C1-O2-C3-O4 1°; O2-C3-N5-C6 -169°; C3-N5-C6-C7 97°; N5-C6-C7-O8 62°; C6-C7-O8-H26 -170° | 0.2 |
| 3 | C1-O2-C3-O4 0°; O2-C3-N5-C6 -169°; C3-N5-C6-C7 -140°; N5-C6-C7-O8 61°; C6-C7-O8-H26 -47° | 3.6 |
| 4 | C1-O2-C3-O4 2°; O2-C3-N5-C6 -172°; C3-N5-C6-C7 -106°; N5-C6-C7-O8 -63°; C6-C7-O8-H26 70° | 6.8 |
| 5 | C1-O2-C3-O4 -2°; O2-C3-N5-C6 178°; C3-N5-C6-C7 81°; N5-C6-C7-O8 -69°; C6-C7-O8-H26 11°; hydrogen bond O8-H···O4 1.91 Å | 8.5 |

COC(=O)NC[C@]1(O)C[C@@H]2CCC[C@@H](C)CC[C@H]2C1:

| conformer | shape | energy above the lowest (kJ/mol) |
| --- | --- | --- |
| 1 | C1-O2-C3-O4 1°; O2-C3-N5-C6 -176°; C3-N5-C6-C7 -67°; N5-C6-C7-O8 85°; C6-C7-O8-H26 -45°; hydrogen bond O8-H···O4 1.87 Å | 0.0 |
| 2 | C1-O2-C3-O4 3°; O2-C3-N5-C6 -176°; C3-N5-C6-C7 -82°; N5-C6-C7-O8 65°; C6-C7-O8-H26 -4°; hydrogen bond O8-H···O4 1.91 Å | 0.7 |
| 3 | C1-O2-C3-O4 0°; O2-C3-N5-C6 167°; C3-N5-C6-C7 -99°; N5-C6-C7-O8 -59°; C6-C7-O8-H26 -74° | 3.2 |
| 4 | C1-O2-C3-O4 1°; O2-C3-N5-C6 -168°; C3-N5-C6-C7 101°; N5-C6-C7-O8 58°; C6-C7-O8-H26 74° | 3.7 |
| 5 | C1-O2-C3-O4 2°; O2-C3-N5-C6 -173°; C3-N5-C6-C7 -68°; N5-C6-C7-O8 83°; C6-C7-O8-H26 -43°; hydrogen bond O8-H···O4 1.86 Å | 5.4 |

COC(=O)NC[C@]1(OC(=O)[C@H]2CC[C@H]3C[C@H]3C2)CCCN1:

| conformer | shape | energy above the lowest (kJ/mol) |
| --- | --- | --- |
| 1 | C1-O2-C3-O4 1°; O2-C3-N5-C6 -176°; C3-N5-C6-C7 91°; N5-C6-C7-O8 54°; C6-C7-O8-C9 73°; hydrogen bond N21-H···O10 2.21 Å | 0.0 |
| 2 | C1-O2-C3-O4 -1°; O2-C3-N5-C6 170°; C3-N5-C6-C7 -89°; N5-C6-C7-O8 -104°; C6-C7-O8-C9 64°; hydrogen bond N5-H···O10 2.14 Å | 0.2 |
| 3 | C1-O2-C3-O4 -1°; O2-C3-N5-C6 170°; C3-N5-C6-C7 -102°; N5-C6-C7-O8 -178°; C6-C7-O8-C9 -180° | 1.6 |
| 4 | C1-O2-C3-O4 1°; O2-C3-N5-C6 -171°; C3-N5-C6-C7 99°; N5-C6-C7-O8 94°; C6-C7-O8-C9 -62°; hydrogen bond N5-H···O10 2.03 Å | 3.3 |
| 5 | C1-O2-C3-O4 0°; O2-C3-N5-C6 -173°; C3-N5-C6-C7 104°; N5-C6-C7-O8 60°; C6-C7-O8-C9 -176° | 9.7 |

COC(=O)NC[C@]1(OC(=O)[C@H]2CC[C@@H]3C[C@@H]3C2)CCCN1:

| conformer | shape | energy above the lowest (kJ/mol) |
| --- | --- | --- |
| 1 | C1-O2-C3-O4 0°; O2-C3-N5-C6 -172°; C3-N5-C6-C7 -143°; N5-C6-C7-O8 -52°; C6-C7-O8-C9 -62° | 0.0 |
| 2 | C1-O2-C3-O4 -1°; O2-C3-N5-C6 170°; C3-N5-C6-C7 -102°; N5-C6-C7-O8 178°; C6-C7-O8-C9 75°; hydrogen bond N21-H···O10 2.15 Å | 3.6 |
| 3 | C1-O2-C3-O4 -1°; O2-C3-N5-C6 170°; C3-N5-C6-C7 -102°; N5-C6-C7-O8 -179°; C6-C7-O8-C9 179° | 4.7 |
| 4 | C1-O2-C3-O4 -2°; O2-C3-N5-C6 -11°; C3-N5-C6-C7 -103°; N5-C6-C7-O8 -58°; C6-C7-O8-C9 -67° | 11.6 |
| 5 | C1-O2-C3-O4 -1°; O2-C3-N5-C6 174°; C3-N5-C6-C7 -104°; N5-C6-C7-O8 -168°; C6-C7-O8-C9 -179° | 13.8 |

COC(=O)NC[P@](C)n1c(SC)nnc1S[C@@H](C)NO:

| conformer | shape | energy above the lowest (kJ/mol) |
| --- | --- | --- |
| 1 | C1-O2-C3-O4 4°; O2-C3-N5-C6 160°; C3-N5-C6-P7 -95°; N5-C6-P7-C8 172°; C6-P7-N9-C10 57° | 0.0 |
| 2 | C1-O2-C3-O4 0°; O2-C3-N5-C6 -178°; C3-N5-C6-P7 98°; N5-C6-P7-C8 -78°; C6-P7-N9-C10 54°; hydrogen bond N19-H···N14 2.17 Å | 3.5 |
| 3 | C1-O2-C3-O4 -2°; O2-C3-N5-C6 171°; C3-N5-C6-P7 -87°; N5-C6-P7-C8 23°; C6-P7-N9-C10 -179°; hydrogen bond N5-H···O20 2.15 Å | 4.0 |
| 4 | C1-O2-C3-O4 0°; O2-C3-N5-C6 -168°; C3-N5-C6-P7 77°; N5-C6-P7-C8 172°; C6-P7-N9-C10 54° | 4.7 |
| 5 | C1-O2-C3-O4 0°; O2-C3-N5-C6 180°; C3-N5-C6-P7 -90°; N5-C6-P7-C8 -74°; C6-P7-N9-C10 53°; hydrogen bond N19-H···N14 2.23 Å | 12.1 |